Bond strengths of C=CCC(=O)OC(C)Cc1ccc(F)cc1 (calculated, gas phase, 298.15 K, from a machine-learned potential, ±3 kJ/mol):

| bond | radicals formed | bond dissociation enthalpy (kJ/mol) |
| --- | --- | --- |
| C-C | [CH]=C + [CH2]C(=O)OC(C)Cc1ccc(F)cc1 | 403 |
| C-C | [CH2]C=C + CC(Cc1ccc(F)cc1)O[C]=O | 327 |
| C-O | C=CC[C]=O + CC([O])Cc1ccc(F)cc1 | 425 |
| C-O | C=CCC([O])=O + C[CH]Cc1ccc(F)cc1 | 385 |
| C-C | C=CCC(=O)O[CH]Cc1ccc(F)cc1 + [CH3] | 381 |
| C-C | C=CCC(=O)O[CH]C + [CH2]c1ccc(F)cc1 | 326 |
| C-C | [CH2]C(C)OC(=O)CC=C + Fc1cc[c]cc1 | 440 |
| C-F | C=CCC(=O)OC(C)Cc1cc[c]cc1 + [F] | 530 |
| C-H | [CH]=CCC(=O)OC(C)Cc1ccc(F)cc1 + [H] | 465 |
| C-H | C=[C]CC(=O)OC(C)Cc1ccc(F)cc1 + [H] | 458 |
| C-H | C=C[CH]C(=O)OC(C)Cc1ccc(F)cc1 + [H] | 340 |
| C-H | C=CCC(=O)O[C](C)Cc1ccc(F)cc1 + [H] | 414 |
| C-H | [CH2]C(Cc1ccc(F)cc1)OC(=O)CC=C + [H] | 431 |
| C-H | C=CCC(=O)OC(C)[CH]c1ccc(F)cc1 + [H] | 376 |
| C-H | C=CCC(=O)OC(C)Cc1[c]cc(F)cc1 + [H] | 472 |
| C-H | C=CCC(=O)OC(C)Cc1c[c]c(F)cc1 + [H] | 481 |